Proton affinities (computed, gas phase, 298.15 K, ±0.02 eV)

CS(=O)(=O)C1CC1c1cccs1:

ion formed	atom	proton affinity (eV)
CS(=O)(=[OH+])C1CC1c1cccs1	O	8.747

CC#CC(CB(O)O)(OC)OC:

ion formed	atom	proton affinity (eV)
CC#CC(CB(O)[OH2+])(OC)OC	O	8.272